Electron affinities of radicals, calculated (gas phase, 298.15 K, ±0.02 eV):

radical	anion	electron affinity (eV)
[O]C(=O)C1CCCC(Br)C1	O=C([O-])C1CCCC(Br)C1	3.734
O=C(O)[C]1CCCC(Br)C1	O=C(O)[C-]1CCCC(Br)C1	1.989
[O]C(=O)C1CCCC(C(=O)O)C1	O=C([O-])C1CCCC(C(=O)O)C1	3.609
O=C(O)[C]1CCCC(C(=O)O)C1	O=C(O)[C-]1CCCC(C(=O)O)C1	1.812
[O]C(=O)C1CCCC(Cc2ccccc2)C1	O=C([O-])C1CCCC(Cc2ccccc2)C1	3.501
O=C(O)[C]1CCCC(Cc2ccccc2)C1	O=C(O)[C-]1CCCC(Cc2ccccc2)C1	1.650
[O]C(=O)C1CCCC(O)C1	O=C([O-])C1CCCC(O)C1	3.868
O=C(O)[C]1CCCC(O)C1	O=C(O)[C-]1CCCC(O)C1	1.812
[O]C1CCCC(C(=O)O)C1	O=C(O)C1CCCC([O-])C1	2.352
[O]C(=O)C1CCCC(c2ccccc2)C1	O=C([O-])C1CCCC(c2ccccc2)C1	3.529
O=C(O)[C]1CCCC(c2ccccc2)C1	O=C(O)[C-]1CCCC(c2ccccc2)C1	1.690
[O]OC(=O)C1CCCC([N+](=O)[O-])C1	O=C(O[O-])C1CCCC([N+](=O)[O-])C1	2.602
O=C(OO)[C]1CCCC([N+](=O)[O-])C1	O=C(OO)[C-]1CCCC([N+](=O)[O-])C1	2.506